Isomers (computed, gas phase, 298.15 K)

C11H25B2F2NO6Si (±0.014 eV)

isomer	enthalpy above the lowest of these (eV)
COCO[C@]1(C)[C@@H](F)CNC[C@]1(F)[Si](C)(C)CB(O)OB(O)O	0.000
COCO[C@]1(C)[C@H](F)CNC[C@]1(F)[Si](C)(C)CB(O)OB(O)O	0.196
COCO[C@]1(C)[C@H](F)CNC[C@@]1(F)[Si](C)(C)CB(O)OB(O)O	0.317
COCO[C@]1(C)[C@@H](F)CNC[C@@]1(F)[Si](C)(C)CB(O)OB(O)O	0.352

C11H15N7O2S (±0.04 eV)

isomer	enthalpy above the lowest of these (eV)
NC(=O)[C@H]1C[C@](CO)(CSc2c[nH]cn2)c2[nH]nnc2N1	0.000
CNC(=O)n1nnc(/C(=N\c2cnsc2O)C(C)(C)C)n1	1.411
CN(/C(=N\c1cnoc1)c1nc(NO)c[nH]1)[C@H]1CCNS1	4.040

C11H17N3OS (±0.011 eV)

isomer	enthalpy above the lowest of these (eV)
c1cc(O[C@H]2CNC[C@H]3NCNC[C@@H]32)cs1	0.000
c1cc(O[C@H]2CNC[C@@H]3NCNC[C@@H]32)cs1	0.258
c1cc(O[C@H]2CNC[C@@H]3NCNC[C@H]32)cs1	0.284
c1cc(O[C@H]2CNC[C@H]3NCNC[C@H]32)cs1	0.361

C10H18N4O5S (±0.013 eV)

isomer	enthalpy above the lowest of these (eV)
NS(=O)(=O)[C@H]1CC[C@H]2NC[C@@H](C(=O)[N+](=O)[O-])[C@@H]2CCN1	0.000
NS(=O)(=O)[C@H]1CC[C@H]2NC[C@H](C(=O)[N+](=O)[O-])[C@@H]2CCN1	0.071
NS(=O)(=O)[C@H]1CC[C@@H]2NC[C@H](C(=O)[N+](=O)[O-])[C@@H]2CCN1	0.254
NS(=O)(=O)[C@H]1CC[C@H]2NC[C@@H](C(=O)[N+](=O)[O-])[C@H]2CCN1	0.258